**Isomers, computed (isolated molecules, 298.15 K)**

**C11H12O (±0.9 kJ/mol)**

| isomer | ΔH relative to the lowest isomer listed (kJ/mol) |
| --- | --- |
| C=C[C@@H](O)/C=C/c1ccccc1 | 0 |
| C=C[C@@H](O)/C=C\c1ccccc1 | 8 |

**C11H11N3 (±3 kJ/mol)**

| isomer | ΔH relative to the lowest isomer listed (kJ/mol) |
| --- | --- |
| c1ncc2c3c(ncc2n1)CCCC3 | 0 |
| c1ccc(CNc2cncnc2)cc1 | 64 |
| c1ccc2c3c(nnc2c1)CCNC3 | 108 |

**C12H15NO3 (±1.1 kJ/mol)**

| isomer | ΔH relative to the lowest isomer listed (kJ/mol) |
| --- | --- |
| C[C@@H](C[C@@H]1CO1)OC(=O)Cc1ccncc1 | 0 |
| C[C@@H](C[C@H]1CO1)OC(=O)Cc1ccncc1 | 0 |

**C8H14N4O2S2 (±3 kJ/mol)**

| isomer | ΔH relative to the lowest isomer listed (kJ/mol) |
| --- | --- |
| O=S(=O)(Nc1cn[nH]n1)[C@@H]1CCCCSC1 | 0 |
| O=S(=O)(NC1CCCCCC1)c1nnsn1 | 39 |
| OC[C@@H]1C[C@H](NCSc2nnns2)CCO1 | 86 |
| C[C@@H](S)C[C@](C)(/C=N/O)COc1nnsn1 | 154 |

**C11H21ClSi (±1 kJ/mol)**

| isomer | ΔH relative to the lowest isomer listed (kJ/mol) |
| --- | --- |
| C=C[C@@H](CCl)C[C@H](C=C)[Si](C)(C)C | 0 |
| C=C[C@@H](CCl)C[C@@H](C=C)[Si](C)(C)C | 0 |

**C11H20BrNO2 (±1 kJ/mol)**

| isomer | ΔH relative to the lowest isomer listed (kJ/mol) |
| --- | --- |
| CC[C@@]1(Br)[C@H](CN)CC[C@@H](C(=O)O)[C@@H]1C | 0 |
| CC[C@@]1(Br)[C@@H](CN)CC[C@@H](C(=O)O)[C@H]1C | 16 |
| CC[C@@]1(Br)[C@@H](CN)CC[C@@H](C(=O)O)[C@@H]1C | 16 |
| CC[C@@]1(Br)[C@@H](CN)CC[C@H](C(=O)O)[C@@H]1C | 18 |